## Bond lengths and angles (computed, gas phase, atoms numbered as in the SMILES, hydrogens last)

### C#CC/C=C/C=C\C=C\c1ccccc1

bond     length (Å)
C1#C2    1.205
C2-C3    1.460
C3-C4    1.504
C4=C5    1.339
C5-C6    1.449
C6=C7    1.352
C7-C8    1.445
C8=C9    1.347
C9-C10   1.462
C10:C11  1.401
C11:C12  1.386
C12:C13  1.393
C13:C14  1.389
C14:C15  1.390
C15:C10  1.399

angle        value (degrees)
C1-C2-C3     179.5
C2-C3-C4     114.5
C3-C4-C5     125.4
C4-C5-C6     122.7
C5-C6-C7     125.9
C6-C7-C8     126.1
C7-C8-C9     122.3
C8-C9-C10    126.8
C9-C10-C11   123.1
C9-C10-C15   118.7
C11-C10-C15  118.1
C10-C11-C12  120.7
C11-C12-C13  120.4
C12-C13-C14  119.5

### NNc1cc(Br)ncc1C(F)F

bond     length (Å)
N1-N2    1.402
N2-C3    1.366
C3:C4    1.396
C4:C5    1.386
C5-Br6   1.894
C5:N7    1.320
N7:C8    1.337
C8:C9    1.383
C9-C10   1.486
C10-F11  1.363
C10-F12  1.372
C9:C3    1.412

angle       value (degrees)
N1-N2-C3    118.4
N2-C3-C4    122.1
N2-C3-C9    120.8
C4-C3-C9    117.1
C3-C4-C5    117.8
C4-C5-Br6   117.5
C4-C5-N7    126.5
Br6-C5-N7   115.9
C5-N7-C8    115.0
N7-C8-C9    125.0
C8-C9-C10   118.6
C8-C9-C3    118.6
C10-C9-C3   122.8
C9-C10-F11  111.6

### CS(=O)(=O)[C@@H]1CC[C@@H]2CNCN[C@@H]2CC1

bond     length (Å)
C1-S2    1.768
S2=O3    1.435
S2=O4    1.442
S2-C5    1.796
C5-C6    1.533
C6-C7    1.529
C7-C8    1.525
C8-C9    1.537
C9-N10   1.458
N10-C11  1.455
C11-N12  1.458
N12-C13  1.461
C13-C14  1.528
C14-C15  1.526
C15-C5   1.543
C13-C8   1.536

angle      value (degrees)
C1-S2-O3   107.9
C1-S2-O4   107.3
C1-S2-C5   103.4
O3-S2-O4   119.2
O3-S2-C5   108.4
O4-S2-C5   109.5
S2-C5-C6   108.9
S2-C5-C15  110.3
C6-C5-C15  118.2
C5-C6-C7   117.3
C6-C7-C8   115.4
C7-C8-C9   110.5
C7-C8-C13  115.2
C9-C8-C13  107.3

### CS(=O)(=O)[C@@H]1CC[C@@H]2CNCN[C@H]2CC1

bond     length (Å)
C1-S2    1.769
S2=O3    1.436
S2=O4    1.437
S2-C5    1.791
C5-C6    1.531
C6-C7    1.536
C7-C8    1.523
C8-C9    1.530
C9-N10   1.459
N10-C11  1.443
C11-N12  1.463
N12-C13  1.464
C13-C14  1.531
C14-C15  1.527
C15-C5   1.550
C13-C8   1.528

angle      value (degrees)
C1-S2-O3   107.1
C1-S2-O4   108.1
C1-S2-C5   104.1
O3-S2-O4   119.7
O3-S2-C5   108.3
O4-S2-C5   108.5
S2-C5-C6   107.0
S2-C5-C15  110.6
C6-C5-C15  115.4
C5-C6-C7   112.2
C6-C7-C8   115.8
C7-C8-C9   110.6
C7-C8-C13  114.5
C9-C8-C13  109.0

### FC(F)[C@@]12N[C@@H](Cl)[C@H](F)[C@]1(F)[C@H](F)CO2

bond     length (Å)
F1-C2    1.347
C2-F3    1.359
C2-C4    1.526
C4-N5    1.444
N5-C6    1.407
C6-Cl7   1.838
C6-C8    1.523
C8-F9    1.377
C8-C10   1.537
C10-F11  1.378
C10-C12  1.519
C12-F13  1.369
C12-C14  1.520
C14-O15  1.425
C10-C4   1.553
O15-C4   1.406

angle       value (degrees)
F1-C2-F3    107.9
F1-C2-C4    110.5
F3-C2-C4    108.2
C2-C4-N5    112.1
C2-C4-C10   114.0
C2-C4-O15   107.6
N5-C4-C10   103.4
N5-C4-O15   112.4
C10-C4-O15  107.3
C4-N5-C6    111.9
N5-C6-Cl7   114.7
N5-C6-C8    102.9
Cl7-C6-C8   108.6
C6-C8-F9    107.1

### CO[C@@H]1CC[C@@H](C)[C@@](OC)(C(C)=O)[C@@H]1C(F)(F)F

bond     length (Å)
C1-O2    1.411
O2-C3    1.420
C3-C4    1.533
C4-C5    1.537
C5-C6    1.527
C6-C7    1.523
C6-C8    1.548
C8-O9    1.414
O9-C10   1.420
C8-C11   1.548
C11-C12  1.500
C11=O13  1.212
C8-C14   1.557
C14-C15  1.514
C15-F16  1.346
C15-F17  1.332
C15-F18  1.341
C14-C3   1.523

angle      value (degrees)
C1-O2-C3   112.6
O2-C3-C4   111.6
O2-C3-C14  110.0
C4-C3-C14  109.3
C3-C4-C5   113.1
C4-C5-C6   112.4
C5-C6-C7   111.7
C5-C6-C8   110.6
C7-C6-C8   112.5
C6-C8-O9   112.8
C6-C8-C11  108.9
C6-C8-C14  109.4
O9-C8-C11  104.3
O9-C8-C14  114.1